# Electron affinities of radicals, calculated (isolated molecules, 298.15 K, from a machine-learned potential, ±0.02 eV)

radical,anion,electron affinity (eV)
[NH]C(=O)CC(=O)OCB(O)O,[NH-]C(=O)CC(=O)OCB(O)O,3.936
NC(=O)CC(=O)OCB([O])O,NC(=O)CC(=O)OCB([O-])O,3.881
CC(C)(C)CN(C=O)CCC[O],CC(C)(C)CN(C=O)CCC[O-],2.305